## Reaction thermochemistry (computed, gas phase, 298.15 K, machine-learned potential, ±0.6 kcal/mol)

reaction,ΔH (kcal/mol),ΔG (kcal/mol)
CN(CC#N)C(=O)CF + methane (C) ⇌ hydrogen cyanide (C#N) + CCN(C)C(=O)CF,5.2,5.1
CN(CC#N)C(=O)CN + chlorine (ClCl) ⇌ N#CCN(CCl)C(=O)CN + hydrogen chloride (Cl),-29.3,-28.0
CN(CC#N)C(=O)CO + water (O) ⇌ CNCC#N + O=C(O)CO,4.8,3.3
CN(CC#N)C(=O)CS + methane (C) ⇌ hydrogen cyanide (C#N) + CCN(C)C(=O)CS,5.6,4.8
CN(CC#N)C(=O)CS(C)(=O)=O + water (O) ⇌ CN(CC(N)=O)C(=O)CS(C)(=O)=O,-24.4,-11.8
CN(CC#N)C(=O)C[N+](=O)[O-] + methane (C) ⇌ CC[N+](=O)[O-] + CN(C=O)CC#N,0.0,-2.9